# Bond lengths and angles (computed, gas phase, atoms numbered as in the SMILES, hydrogens last)

## COc1ccsc1CO[C@@H](COC(=O)c1ccncn1)[Si](C)(C)C

bond	length (Å)
C1-O2	1.417
O2-C3	1.360
C3:C4	1.425
C4:C5	1.367
C5:S6	1.704
S6:C7	1.716
C7-C8	1.491
C8-O9	1.428
O9-C10	1.427
C10-C11	1.515
C11-O12	1.443
O12-C13	1.326
C13=O14	1.207
C13-C15	1.504
C15:C16	1.387
C16:C17	1.387
C17:N18	1.334
N18:C19	1.334
C19:N20	1.332
C10-Si21	1.903
Si21-C22	1.870
Si21-C23	1.867
Si21-C24	1.861
C7:C3	1.373
N20:C15	1.334

angle	value (degrees)
C1-O2-C3	115.8
O2-C3-C4	126.4
O2-C3-C7	120.0
C4-C3-C7	113.6
C3-C4-C5	111.4
C4-C5-S6	112.2
C5-S6-C7	92.6
S6-C7-C8	122.5
S6-C7-C3	110.3
C8-C7-C3	127.2
C7-C8-O9	113.0
C8-O9-C10	114.8
O9-C10-C11	112.2
O9-C10-Si21	105.3

## C#CCC/C(CC=C)=N/C

bond	length (Å)
C1#C2	1.206
C2-C3	1.461
C3-C4	1.524
C4-C5	1.504
C5-C6	1.518
C6-C7	1.502
C7=C8	1.332
C5=N9	1.272
N9-C10	1.456

angle	value (degrees)
C1-C2-C3	178.4
C2-C3-C4	111.4
C3-C4-C5	113.8
C4-C5-C6	114.7
C4-C5-N9	119.4
C6-C5-N9	125.9
C5-C6-C7	110.4
C6-C7-C8	124.1
C5-N9-C10	119.0

## C#CCOc1cccc(C(=O)O)c1

bond	length (Å)
C1#C2	1.204
C2-C3	1.464
C3-O4	1.418
O4-C5	1.363
C5:C6	1.397
C6:C7	1.384
C7:C8	1.393
C8:C9	1.389
C9-C10	1.483
C10=O11	1.206
C10-O12	1.349
C9:C13	1.398
C13:C5	1.387

angle	value (degrees)
C1-C2-C3	179.8
C2-C3-O4	113.1
C3-O4-C5	117.5
O4-C5-C6	115.2
O4-C5-C13	124.6
C6-C5-C13	120.2
C5-C6-C7	120.1
C6-C7-C8	120.5
C7-C8-C9	118.9
C8-C9-C10	121.8
C8-C9-C13	121.3
C10-C9-C13	117.0
C9-C10-O11	124.8
C9-C10-O12	113.0

## CO/C=C(/C)SC

bond	length (Å)
C1-O2	1.418
O2-C3	1.358
C3=C4	1.338
C4-C5	1.500
C4-S6	1.763
S6-C7	1.805

angle	value (degrees)
C1-O2-C3	113.5
O2-C3-C4	123.3
C3-C4-C5	120.9
C3-C4-S6	123.2
C5-C4-S6	116.0
C4-S6-C7	102.3

## CC(=O)NC[P@@](C)c1cccc(C)c1[N+](=O)[O-]

bond	length (Å)
C1-C2	1.509
C2=O3	1.220
C2-N4	1.359
N4-C5	1.443
C5-P6	1.863
P6-C7	1.834
P6-C8	1.840
C8:C9	1.400
C9:C10	1.388
C10:C11	1.389
C11:C12	1.392
C12-C13	1.502
C12:C14	1.392
C14-N15	1.469
N15=O16	1.229
N15-O17	1.219
C14:C8	1.395

angle	value (degrees)
C1-C2-O3	122.1
C1-C2-N4	115.3
O3-C2-N4	122.5
C2-N4-C5	122.1
N4-C5-P6	117.3
C5-P6-C7	98.7
C5-P6-C8	101.8
C7-P6-C8	99.9
P6-C8-C9	120.3
P6-C8-C14	124.1
C9-C8-C14	115.6
C8-C9-C10	121.3
C9-C10-C11	120.7
C10-C11-C12	120.6

## CC(C)(C[Si](C)(C)C)[C@@]12CCC[C@@H]1CC[C@@](O)(/C=N/O)CC2

bond	length (Å)
C1-C2	1.537
C2-C3	1.537
C2-C4	1.545
C4-Si5	1.887
Si5-C6	1.872
Si5-C7	1.873
Si5-C8	1.873
C2-C9	1.587
C9-C10	1.562
C10-C11	1.525
C11-C12	1.520
C12-C13	1.539
C13-C14	1.530
C14-C15	1.527
C15-C16	1.526
C16-O17	1.435
C16-C18	1.507
C18=N19	1.271
N19-O20	1.404
C16-C21	1.529
C21-C22	1.527
C13-C9	1.570
C22-C9	1.547

angle	value (degrees)
C1-C2-C3	104.7
C1-C2-C4	108.7
C1-C2-C9	113.8
C3-C2-C4	109.2
C3-C2-C9	110.5
C4-C2-C9	109.7
C2-C4-Si5	123.5
C4-Si5-C6	104.7
C4-Si5-C7	112.1
C4-Si5-C8	114.9
C6-Si5-C7	107.8
C6-Si5-C8	108.0
C7-Si5-C8	108.9
C2-C9-C10	109.5